**Computed bonds broken and formed (isolated molecules, 298.15 K, bond dissociation enthalpies in kJ/mol, ±2 kJ/mol)**

CC(=C=O)CN + hydrogen fluoride, F → CC(F)=C=O + methylamine, CN; broken C-C in CC(=C=O)CN 344.3, F-H in hydrogen fluoride, F 570.3; formed C-F in CC(F)=C=O 419.7, C-H in methylamine, CN 387.8; ΔH 914.6 - 807.5 = 107.1 kJ/mol

C=CC1CCCC(C2CC2)N1 + hydrogen, [H][H] → ethylene, C=C + C1CCC(C2CC2)NC1; broken C-C in C=CC1CCCC(C2CC2)N1 393.6, H-H in hydrogen, [H][H] 435.4; formed C-H in ethylene, C=C 462.1, C-H in C1CCC(C2CC2)NC1 384.3; ΔH 829.0 - 846.4 = -17.4 kJ/mol

FC(F)c1ncccn1 + water, O → Oc1ncccn1 + FCF; broken C-C in FC(F)c1ncccn1 422.2, O-H in water, O 496.4; formed C-O in Oc1ncccn1 493.7, C-H in FCF 425.1; ΔH 918.6 - 918.8 = -0.2 kJ/mol

CC(CCC#N)C(F)(F)F + water, O → N#CCCC(O)C(F)(F)F + methane, C; broken C-C in CC(CCC#N)C(F)(F)F 384.0, O-H in water, O 496.4; formed C-O in N#CCCC(O)C(F)(F)F 406.1, C-H in methane, C 438.0; ΔH 880.4 - 844.1 = 36.3 kJ/mol

COP(=O)(O)OCS + hydrogen sulfide, S → SCS + methyl phosphate, COP(=O)(O)O; broken C-O in COP(=O)(O)OCS 362.0, S-H in hydrogen sulfide, S 380.5; formed C-S in SCS 282.0, O-H in methyl phosphate, COP(=O)(O)O 478.1; ΔH 742.5 - 760.1 = -17.6 kJ/mol

C=CCc1ccc(C)cc1 + methane, C → C=CC(C)c1ccc(C)cc1 + hydrogen, [H][H]; broken C-H in C=CCc1ccc(C)cc1 326.7, C-H in methane, C 438.0; formed C-C in C=CC(C)c1ccc(C)cc1 280.4, H-H in hydrogen, [H][H] 435.4; ΔH 764.7 - 715.8 = 48.9 kJ/mol